# Bond lengths and angles (computed, isolated molecules, atoms numbered as in the SMILES, hydrogens last)

## C=CS[C@@H](C=C)CC(C)=O

bond	length (Å)
C1=C2	1.335
C2-S3	1.751
S3-C4	1.833
C4-C5	1.496
C5=C6	1.333
C4-C7	1.521
C7-C8	1.521
C8-C9	1.501
C8=O10	1.211
C1-H11	1.080
C1-H12	1.081
C2-H13	1.084
C4-H14	1.092
C5-H15	1.084
C6-H16	1.081
C6-H17	1.080
C7-H18	1.090
C7-H19	1.093
C9-H20	1.085
C9-H21	1.091
C9-H22	1.092

angle	value (degrees)
C1-C2-S3	122.7
C2-S3-C4	100.2
S3-C4-C5	110.0
S3-C4-C7	110.9
C5-C4-C7	115.4
C4-C5-C6	125.7
C4-C7-C8	110.3
C7-C8-C9	117.0
C7-C8-O10	120.2
C9-C8-O10	122.8

## C=CS[C@@H](C=C)CCO

bond	length (Å)
C1=C2	1.334
C2-S3	1.750
S3-C4	1.832
C4-C5	1.498
C5=C6	1.333
C4-C7	1.522
C7-C8	1.521
C8-O9	1.420
C1-H10	1.080
C1-H11	1.081
C2-H12	1.084
C4-H13	1.092
C5-H14	1.084
C6-H15	1.080
C6-H16	1.080
C7-H17	1.092
C7-H18	1.093
C8-H19	1.089
C8-H20	1.091
O9-H21	0.960

angle	value (degrees)
C1-C2-S3	123.1
C2-S3-C4	100.1
S3-C4-C5	109.4
S3-C4-C7	112.9
C5-C4-C7	115.0
C4-C5-C6	125.8
C4-C7-C8	113.9
C7-C8-O9	112.7

## C=CS[C@@H](C=C)COC

bond	length (Å)
C1=C2	1.334
C2-S3	1.751
S3-C4	1.826
C4-C5	1.498
C5=C6	1.332
C4-C7	1.516
C7-O8	1.409
O8-C9	1.409
C1-H10	1.080
C1-H11	1.081
C2-H12	1.084
C4-H13	1.092
C5-H14	1.084
C6-H15	1.080
C6-H16	1.080
C7-H17	1.095
C7-H18	1.098
C9-H19	1.095
C9-H20	1.086
C9-H21	1.094

angle	value (degrees)
C1-C2-S3	122.8
C2-S3-C4	100.8
S3-C4-C5	110.3
S3-C4-C7	109.9
C5-C4-C7	115.8
C4-C5-C6	125.7
C4-C7-O8	108.9
C7-O8-C9	111.3

## C=CS[C@@H](C=C)P(C)C

bond	length (Å)
C1=C2	1.334
C2-S3	1.751
S3-C4	1.822
C4-C5	1.490
C5=C6	1.334
C4-P7	1.865
P7-C8	1.836
P7-C9	1.836
C1-H10	1.080
C1-H11	1.081
C2-H12	1.084
C4-H13	1.094
C5-H14	1.085
C6-H15	1.080
C6-H16	1.083
C8-H17	1.091
C8-H18	1.088
C8-H19	1.090
C9-H20	1.092
C9-H21	1.090
C9-H22	1.088

angle	value (degrees)
C1-C2-S3	122.9
C2-S3-C4	99.9
S3-C4-C5	110.8
S3-C4-P7	106.5
C5-C4-P7	111.1
C4-C5-C6	123.6
C4-P7-C8	98.9
C4-P7-C9	97.9
C8-P7-C9	98.9

## C=CS[C@@H](C=C)c1ccc(F)cc1

bond	length (Å)
C1=C2	1.334
C2-S3	1.751
S3-C4	1.836
C4-C5	1.495
C5=C6	1.332
C4-C7	1.508
C7:C8	1.392
C8:C9	1.391
C9:C10	1.382
C10-F11	1.343
C10:C12	1.383
C12:C13	1.389
C13:C7	1.396
C1-H14	1.081
C1-H15	1.080
C2-H16	1.083
C4-H17	1.090
C5-H18	1.084
C6-H19	1.080
C6-H20	1.082
C8-H21	1.082
C9-H22	1.079
C12-H23	1.080
C13-H24	1.082

angle	value (degrees)
C1-C2-S3	122.5
C2-S3-C4	100.7
S3-C4-C5	111.0
S3-C4-C7	106.6
C5-C4-C7	112.9
C4-C5-C6	123.4
C4-C7-C8	120.1
C4-C7-C13	121.0
C8-C7-C13	118.9
C7-C8-C9	121.0
C8-C9-C10	118.4
C9-C10-F11	118.9
C9-C10-C12	122.3
F11-C10-C12	118.8

## C=CS[C@@H](N)C=C

bond	length (Å)
C1=C2	1.334
C2-S3	1.750
S3-C4	1.855
C4-N5	1.438
C4-C6	1.498
C6=C7	1.332
C1-H8	1.081
C1-H9	1.080
C2-H10	1.084
C4-H11	1.091
N5-H12	1.013
N5-H13	1.011
C6-H14	1.082
C7-H15	1.080
C7-H16	1.080

angle	value (degrees)
C1-C2-S3	123.1
C2-S3-C4	99.3
S3-C4-N5	115.0
S3-C4-C6	109.3
N5-C4-C6	112.6
C4-C6-C7	124.7